# Reaction enthalpies from bond strengths (calculated, isolated molecules, 298.15 K, bond dissociation enthalpies in kJ/mol, ±2 kJ/mol)

O=C(CCl)CBr + BrBr → O=C(Br)CBr + ClCBr
Broken: C-C in O=C(CCl)CBr 330, Br-Br in BrBr 192
Formed: C-Br in O=C(Br)CBr 275, C-Br in ClCBr 270
ΔH = 522 - 545 = -23 kJ/mol

CC(C)(C)c1ccc(N)nc1 + S → NS + CC(C)(C)c1cccnc1
Broken: N-C in CC(C)(C)c1ccc(N)nc1 437, S-H in S 380
Formed: N-S in NS 279, C-H in CC(C)(C)c1cccnc1 449
ΔH = 817 - 728 = 89 kJ/mol